Computed positions (Å) and forces (eV/Å, ±0.009), distorted molecules. Atoms in the order of the SMILES, hydrogens last

## O=C(O)Cc1cccc(/C=C/CO)c1

Energy above the relaxed shape: 1.96 eV

26
positions, forces
O -0.58 3.36 -2.09 1.29 0.49 4.43
C -0.35 3.54 -0.84 -0.82 1.15 -6.42
O 0.65 4.35 -0.43 -2.33 -2.06 3.57
C -1.24 2.99 0.16 -1.06 -0.08 3.14
C -0.55 1.70 0.67 -2.48 2.02 -0.17
C -0.06 1.62 1.94 1.48 2.90 1.35
C 0.58 0.53 2.40 -1.32 -2.43 -3.70
C 0.55 -0.59 1.54 0.84 -2.12 1.11
C -0.12 -0.62 0.30 0.23 0.75 1.33
C -0.20 -1.82 -0.53 -1.39 4.12 -3.38
C 0.23 -3.02 -0.32 0.86 -1.21 0.92
C 0.15 -4.05 -1.31 0.26 -5.50 1.52
O 1.45 -4.74 -1.59 -0.30 2.67 -0.40
C -0.70 0.60 -0.10 1.75 -2.85 0.86
H 1.07 4.67 -1.16 1.76 1.22 -3.34
H -2.30 2.79 -0.21 1.90 0.37 0.27
H -1.29 3.71 1.07 0.02 -1.10 -1.55
H 0.11 2.54 2.52 -0.71 -0.35 -0.34
H 1.03 0.46 3.31 1.35 -0.05 2.65
H 1.05 -1.54 1.89 -0.61 1.30 -0.48
H -0.56 -1.58 -1.62 0.38 -0.51 2.04
H 0.64 -3.25 0.62 0.50 -0.54 1.03
H -0.32 -3.78 -2.19 -0.70 0.81 -1.81
H -0.47 -4.97 -0.88 1.03 1.88 -0.77
H 2.01 -3.99 -1.93 -0.59 -1.40 0.51
H -1.14 0.58 -1.02 -1.33 0.52 -2.36

## C=C([C@H]1CO1)[C@H]1CO1

Energy above the relaxed shape: 0.27 eV

16
positions, forces
C 1.14 0.71 1.01 0.00 0.02 0.00
C 0.16 0.47 0.14 -0.01 -0.03 0.02
C 0.39 0.21 -1.30 0.35 1.45 0.39
C 1.51 -0.60 -1.78 3.51 1.29 -0.15
O 0.29 -1.09 -1.75 -4.35 -2.96 -0.29
C -1.27 0.46 0.55 0.01 0.01 0.02
C -1.81 -0.61 1.39 0.03 0.03 0.00
O -1.55 0.69 1.92 -0.02 -0.03 -0.01
H 2.18 0.71 0.69 -0.03 0.00 0.00
H 0.92 0.92 2.04 0.01 -0.01 0.01
H -0.02 0.95 -1.99 -0.01 -0.04 -0.01
H 2.19 -1.03 -1.06 0.29 0.14 0.04
H 1.90 -0.43 -2.77 0.27 0.15 -0.03
H -1.95 0.95 -0.13 -0.01 0.00 0.00
H -2.85 -0.88 1.31 -0.04 0.00 0.00
H -1.12 -1.39 1.72 0.00 -0.01 0.01

## O=C(CCl)/N=C\[C@H]1CO1

Energy above the relaxed shape: 0.16 eV

15
positions, forces
O 0.70 -1.93 0.51 -0.01 0.02 0.00
C -0.31 -1.29 0.28 0.00 -0.05 -0.02
C -1.17 -1.66 -0.91 -0.01 0.03 0.01
Cl -2.34 -0.42 -1.40 0.01 -0.01 0.00
N -0.83 -0.36 1.18 0.00 0.21 0.07
C -0.52 0.86 1.18 -1.09 1.27 1.76
C 0.39 1.53 0.22 -0.01 0.07 0.03
C 1.76 1.01 0.02 0.01 0.01 0.00
O 0.73 0.78 -0.94 -0.01 0.00 0.03
H -0.51 -1.86 -1.74 0.00 0.00 -0.01
H -1.73 -2.56 -0.66 0.01 0.00 0.00
H -1.01 1.56 2.02 1.12 -1.54 -1.89
H 0.21 2.58 0.04 -0.01 0.00 0.00
H 2.06 0.13 0.57 0.00 0.00 0.00
H 2.53 1.69 -0.30 0.00 0.00 0.00

## COC(=O)[C@H]1C(=O)OC[C@@H]1CC(C)=O

Energy above the relaxed shape: 1.46 eV

26
positions, forces
C 2.66 3.23 0.01 0.01 -0.04 0.00
O 1.43 2.63 -0.41 -0.06 -0.08 0.03
C 1.42 1.30 -0.37 0.17 0.23 0.01
O 2.32 0.62 0.05 -0.05 -0.08 0.02
C 0.13 0.76 -0.94 0.21 0.31 -0.52
C 0.20 0.64 -2.46 3.19 4.09 -5.23
O 0.87 1.52 -3.38 -4.30 -5.66 5.90
O -0.49 -0.45 -2.85 0.86 1.28 -0.25
C -1.04 -1.14 -1.70 -0.06 -0.10 0.30
C -0.22 -0.66 -0.51 0.00 -0.08 -0.10
C -0.92 -0.73 0.83 -0.02 0.05 0.00
C -1.27 -2.14 1.26 0.00 0.01 0.03
C -1.80 -2.29 2.67 0.01 -0.01 -0.03
O -1.13 -3.08 0.52 0.00 0.00 -0.03
H 3.48 2.88 -0.61 -0.01 0.00 -0.01
H 2.86 2.99 1.05 0.00 0.00 0.00
H 2.52 4.30 -0.11 -0.01 0.02 0.00
H -0.68 1.46 -0.72 -0.02 0.03 -0.01
H -2.09 -0.86 -1.61 0.03 0.02 -0.05
H -0.96 -2.20 -1.89 0.02 0.02 -0.05
H 0.71 -1.24 -0.46 0.01 0.00 -0.01
H -0.31 -0.27 1.61 0.00 0.00 0.00
H -1.85 -0.15 0.81 0.00 -0.01 0.00
H -0.99 -2.11 3.37 0.00 0.00 0.00
H -2.58 -1.56 2.87 -0.01 0.01 0.00
H -2.18 -3.30 2.81 0.01 0.01 0.00

## C=CC[C@H](C=C)C=O

Energy above the relaxed shape: 7.74 eV

18
positions, forces
C -1.29 -1.35 -2.34 4.10 0.25 -0.95
C -1.10 -0.48 -1.35 0.60 1.02 2.84
C 0.20 0.36 -1.04 -2.82 3.68 -0.46
C 0.92 0.30 0.42 -16.90 -9.87 -3.82
C -0.39 0.54 1.50 8.44 16.86 -15.81
C -0.59 -0.11 2.40 -7.19 -11.83 18.38
C 2.03 0.88 0.48 13.05 7.32 1.43
O 2.51 1.74 -0.37 -1.65 -3.38 3.33
H -2.21 -1.85 -2.22 -0.68 -1.00 -1.13
H -0.27 -1.59 -3.09 -3.63 0.46 2.01
H -1.98 -0.36 -0.56 1.88 -0.09 -1.70
H 0.89 0.40 -1.84 1.01 -1.10 -0.60
H -0.20 1.49 -1.30 0.70 -2.07 1.31
H 0.67 -0.94 0.42 2.29 2.62 0.77
H -0.44 1.77 1.57 -0.88 -3.16 -0.51
H -1.38 0.25 3.30 2.12 -0.84 -2.42
H -0.35 -1.16 2.54 0.36 0.09 -0.10
H 2.63 0.59 1.54 -0.77 1.06 -2.58

## C/N=C(/C[C@H]1CO1)c1ccc(C(F)(F)F)cc1

Energy above the relaxed shape: 0.61 eV

29
positions, forces
C 0.11 1.00 2.97 -1.10 -0.77 0.88
N -0.32 -0.31 2.53 0.32 0.05 1.91
C -0.45 -0.60 1.33 0.17 -0.63 -2.67
C -0.76 -2.07 0.96 -2.09 1.50 0.34
C 0.37 -2.96 1.17 1.44 -0.58 -0.78
C 0.54 -4.16 0.36 1.58 -0.32 0.65
O 1.37 -2.98 0.10 -0.90 -0.56 0.24
C -0.29 0.34 0.16 0.78 -1.38 0.34
C 0.56 0.02 -0.89 1.46 -1.54 -0.48
C 0.77 0.87 -1.97 -0.75 0.24 1.02
C 0.05 2.07 -1.98 -0.06 -0.58 -0.81
C 0.17 2.97 -3.15 -1.40 2.82 -1.25
F 1.21 2.71 -3.95 -0.61 0.09 0.53
F 0.28 4.31 -2.73 0.04 -2.12 -0.65
F -0.98 3.01 -4.00 2.06 -0.46 1.63
C -0.86 2.35 -0.98 -0.30 1.47 -0.22
C -0.97 1.51 0.10 -1.92 1.30 1.57
H 0.83 0.85 3.76 0.19 0.10 0.20
H -0.77 1.49 3.40 0.12 0.15 0.18
H 0.50 1.63 2.22 0.65 0.79 -1.07
H -1.15 -2.12 -0.07 0.21 -0.12 0.48
H -1.57 -2.34 1.68 0.40 -0.08 -0.55
H 0.86 -2.91 2.12 -0.03 -0.10 0.58
H 1.12 -5.00 0.78 -0.50 0.56 -0.31
H -0.15 -4.42 -0.41 -0.37 0.10 -0.30
H 1.15 -0.95 -0.86 -0.84 1.07 0.04
H 1.44 0.61 -2.76 0.33 -0.08 -0.35
H -1.44 3.28 -1.01 0.41 -0.59 -0.06
H -1.65 1.79 0.95 0.71 -0.31 -1.08

## Cc1ccc([C@H](CC(=O)O)C(=O)O)cc1

Energy above the relaxed shape: 1.29 eV

27
positions, forces
C 3.79 -1.15 1.92 0.00 0.00 0.00
C 2.56 -0.72 1.17 0.04 0.00 0.01
C 1.36 -1.43 1.30 -0.02 -0.01 0.00
C 0.22 -1.03 0.63 0.06 0.02 0.00
C 0.23 0.10 -0.18 -0.21 0.00 -0.13
C -1.02 0.56 -0.90 -0.75 -1.05 0.09
C -2.11 0.96 0.08 0.14 0.19 0.07
C -3.31 1.52 -0.63 0.04 0.04 0.08
O -3.38 1.77 -1.80 -0.04 -0.02 -0.05
O -4.33 1.74 0.23 -0.06 0.01 -0.02
C -1.62 -0.65 -1.76 14.49 13.75 -4.47
O -2.37 -1.35 -1.50 -12.42 -11.68 4.03
O -0.85 -0.59 -2.96 -1.31 -0.92 0.88
C 1.42 0.81 -0.32 0.01 0.00 0.01
C 2.57 0.40 0.36 -0.05 -0.01 -0.01
H 4.69 -0.91 1.36 0.00 0.00 0.00
H 3.78 -2.22 2.11 0.00 0.01 0.00
H 3.86 -0.64 2.88 0.00 0.00 0.01
H 1.33 -2.32 1.92 0.00 -0.02 0.01
H -0.69 -1.61 0.73 -0.01 -0.02 0.04
H -0.77 1.41 -1.54 -0.15 -0.26 -0.21
H -1.74 1.71 0.77 -0.07 -0.01 0.05
H -2.43 0.10 0.67 -0.01 0.00 0.06
H -5.06 2.10 -0.30 0.03 0.00 0.02
H -1.20 -1.34 -3.46 0.27 -0.01 -0.45
H 1.46 1.68 -0.96 0.00 -0.01 0.00
H 3.49 0.96 0.24 0.01 0.01 0.00

## CCCC(=O)C[C@H](O)OC(F)(F)F

Energy above the relaxed shape: 0.53 eV

24
positions, forces
C -3.43 1.27 1.17 -0.03 -0.03 0.03
C -2.02 0.75 1.36 0.01 0.24 -0.02
C -1.10 1.22 0.23 0.00 3.36 -0.12
C 0.32 0.76 0.41 0.03 0.34 0.02
O 1.23 1.54 0.56 0.04 -0.08 0.00
C 0.57 -0.74 0.45 -0.07 -0.01 -0.02
C 1.88 -1.12 -0.21 0.03 0.01 -0.03
O 2.98 -0.53 0.35 0.01 -0.01 0.01
O 1.70 -0.73 -1.60 -0.02 0.01 0.02
C 2.40 -1.42 -2.51 0.02 0.03 0.01
F 2.14 -0.93 -3.70 0.00 0.00 -0.01
F 3.72 -1.38 -2.31 -0.01 -0.01 -0.01
F 2.06 -2.72 -2.52 -0.01 -0.03 0.00
H -3.85 0.93 0.23 0.00 0.00 -0.01
H -4.09 0.94 1.97 0.01 -0.01 0.00
H -3.45 2.36 1.16 0.01 0.01 -0.01
H -2.03 -0.34 1.40 0.02 -0.03 -0.04
H -1.62 1.10 2.31 -0.01 0.00 0.00
H -1.47 0.83 -0.72 -0.01 0.18 -0.02
H -1.09 2.53 0.16 -0.02 -3.97 0.19
H -0.25 -1.28 -0.02 0.01 -0.01 0.00
H 0.61 -1.04 1.50 -0.01 0.00 0.01
H 2.03 -2.20 -0.19 -0.01 -0.01 0.00
H 2.75 0.40 0.50 0.00 0.00 -0.01